# Tautomers, calculated (gas phase, 298.15 K, ±0.2 to 0.5 kcal/mol)

| tautomer A | tautomer B | ΔH (A to B) (kcal/mol) | ΔG (A to B) (kcal/mol) |
| --- | --- | --- | --- |
| C=CC1CCC(O)C(C(C)=O)C1 | C=CC1CCC(O)C(C(=C)O)C1 | 12.8 | 13.2 |
| C=CC1CCC(O)C(C(C)=O)C1 | C=CC1CCC(O)C(=C(C)O)C1 | 12.8 | 12.7 |
| CCC1CCCCC1=O | CCC1=C(O)CCCC1 | 9.9 | 9.4 |
| CCC1CCCCC1=O | CCC1CCCC=C1O | 10.8 | 10.8 |
| O=C(S)CCl | OC(=S)CCl | 4.9 | 5.2 |
| O=C(S)CCl | OC(S)=CCl | 14.1 | 14.2 |
| CC(=O)OC1CC(=O)N(CN)C1 | CC(=O)OC1C=C(O)N(CN)C1 | 22.3 | 23.3 |
| CC(=O)OC1CC(=O)N(CN)C1 | C=C(O)OC1CC(=O)N(CN)C1 | 25.9 | 26.7 |
| CC(=O)OC1CC(=O)N(CN)C1 | C=C(O)OC1C=C(O)N(CN)C1 | 48.1 | 50.0 |